Binding of pairs of molecules, computed (isolated molecules, best geometry found, against the relaxed molecules far apart, machine-learned potential, ±0.1 kcal/mol):

{"pair": "CC#CC1CC1 with trimethylamine (CN(C)C)", "energy_gained_on_contact_kcal_per_mol": 4.2}
{"pair": "CC(C)[C@@H](O)Cl with methanol (CO)", "energy_gained_on_contact_kcal_per_mol": 9.4}
{"pair": "[O-][N+]#C[SiH3] with acetic acid (CC(=O)O)", "energy_gained_on_contact_kcal_per_mol": 5.2}
{"pair": "NCNC(N)=O with toluene (Cc1ccccc1)", "energy_gained_on_contact_kcal_per_mol": 6.0}
{"pair": "C[C@@H](Cl)[C@@H]1CO1 with methanol (CO)", "energy_gained_on_contact_kcal_per_mol": 6.2}
{"pair": "CC=C=CC with hydrogen bromide (Br)", "energy_gained_on_contact_kcal_per_mol": 4.1}
{"pair": "chloride ([Cl-]) with thiophene (c1ccsc1)", "energy_gained_on_contact_kcal_per_mol": 9.9}
{"pair": "C=CC1CCC1 with chlorobenzene (Clc1ccccc1)", "energy_gained_on_contact_kcal_per_mol": 4.3}